**Computed vibrations (isolated molecules, harmonic)**

COc1nc(Cl)c[nH]1, C4H5ClN2O:

Vibrational wavenumbers, cm⁻¹: 103, 156, 177, 210, 321, 342, 466, 467, 523, 637, 709, 734, 736, 970, 1022, 1077, 1101, 1190, 1214, 1225, 1277, 1372, 1472, 1494, 1509, 1521, 1578, 1629, 3062, 3144, 3181, 3302, 3685
Zero-point energy: 249 kJ/mol
Entropy at 298.15 K (vibrations below 60 cm^-1 counted as 60): 360.7 J/(mol K)
Rotational constants (GHz): 4.170, 1.049, 0.843

CC(=O)N[C@@H]1CC[C@H]1N, C6H12N2O:

Vibrational wavenumbers, cm⁻¹: 52, 58, 93, 134, 178, 274, 310, 329, 358, 395, 425, 530, 579, 634, 681, 797, 820, 902, 934, 941, 966, 1002, 1014, 1060, 1068, 1132, 1162, 1193, 1222, 1231, 1252, 1260, 1272, 1294, 1320, 1388, 1408, 1427, 1480, 1487, 1493, 1509, 1544, 1670, 1733, 3036, 3054, 3058, 3063, 3067, 3129, 3141, 3143, 3148, 3491, 3573, 3655
Zero-point energy: 482 kJ/mol
Entropy at 298.15 K (vibrations below 60 cm^-1 counted as 60): 410.2 J/(mol K)
Rotational constants (GHz): 3.007, 1.100, 0.855